Calculated heats of reaction (isolated molecules, 298.15 K, ±2 kJ/mol)

| reaction | type | reaction enthalpy (kJ/mol) |
| --- | --- | --- |
| C=CCB(O)O + Br -> OB(O)CCCBr | addition of hydrogen bromide to the C=C bond | -66 |
| C=CCB(O)O + Cl -> OB(O)CCCCl | addition of hydrogen chloride to the C=C bond | -57 |
| C=CCC#CC + ClCl -> C=CCC#CCCl + Cl | chlorination of a saturated carbon | -102 |
| C=CCC#CC + O -> CC#CCC(C)O | addition of water to the C=C bond | -60 |
| C=CCC(C)(C)C + ClCl -> C=CC(Cl)C(C)(C)C + Cl | chlorination of a saturated carbon | -126 |
| C=CCC(C)(C)C + Br -> CC(Br)CC(C)(C)C | addition of hydrogen bromide to the C=C bond | -72 |
| C=CCC(F)(F)F + Cl -> FC(F)(F)CCCCl | addition of hydrogen chloride to the C=C bond | -64 |
| C=CCC(F)(F)F + C -> C=CCC + FC(F)F | exchange of groups with methane | 39 |
| C=CCC(F)F + C=CC=C -> FC(F)CC1CC=CCC1 | Diels-Alder reaction with 1,3-butadiene | -165 |
| C=CCC(F)F + Br -> FC(F)CCCBr | addition of hydrogen bromide to the C=C bond | -71 |
| C=CCC1CCC1 + C=CC=C -> C1=CCC(CC2CCC2)CC1 | Diels-Alder reaction with 1,3-butadiene | -165 |
| C=CCC1CCC1 + O -> OCCCC1CCC1 | addition of water to the C=C bond | -34 |
| C=CCC=CC(C)C + C -> C=CCC=CC + CCC | exchange of groups with methane | 17 |
| C=CCC=CC(C)C + BrBr -> CC(C)C=CCC(Br)CBr | addition of bromine to the C=C bond | -130 |
| C=CCC=CC=O + OO -> C=CCC=CC(=O)O + O | oxidation of the C(=O)-H group with hydrogen peroxide | -364 |
| C=CCC=CC=O + Cl -> O=CC=CCCCCl | addition of hydrogen chloride to the C=C bond | -63 |
| C=CCC=CCN + Br -> C=CCC(Br)CCN | addition of hydrogen bromide to the C=C bond | -77 |
| C=CCC=CCN + C=CC=C -> NCC=CCC1CC=CCC1 | Diels-Alder reaction with 1,3-butadiene | -167 |
| C=CCC=CCNC(C)=O + Br -> CC(=O)NCC=CCC(C)Br | addition of hydrogen bromide to the C=C bond | -84 |
| C=CCC=CCNC(C)=O + [H][H] -> C=CCCCCNC(C)=O | hydrogenation of the C=C bond | -121 |
| C=CCC=CNC(C)=O + C -> C=CCC=CNC=O + CC | exchange of groups with methane | 38 |
| C=CCC=CNC(C)=O + C=CC=C -> C=CCC1CC=CCC1NC(C)=O | Diels-Alder reaction with 1,3-butadiene | -156 |
| C=CCC=COC(C)=O + C -> C=CCC + C=COC(C)=O | exchange of groups with methane | 18 |
| C=CCC=COC(C)=O + Br -> CC(=O)OC=CCCCBr | addition of hydrogen bromide to the C=C bond | -74 |